Proton affinities (computed, isolated molecules, 298.15 K, from a machine-learned potential, ±0.5 kcal/mol):

CCc1cc(O)n[nH]1

ion formed: atom; proton affinity (kcal/mol)
CCc1cc(O)[nH+][nH]1: N; 219.4
CCc1cc([OH2+])n[nH]1: O; 178.3

CCc1cc(OC(C)=O)[nH]n1

CCc1cc(OC(C)=O)[nH][nH+]1: N; 224.5
CCc1cc(OC(C)=[OH+])[nH]n1: O; 191.2

CCc1cc(OC)n[nH]1

CCc1cc(OC)[nH+][nH]1: N; 223.1
CCc1cc([OH+]C)n[nH]1: O; 189.1

CCc1cc(S(C)(=O)=O)[nH]n1

CCc1cc(S(C)(=O)=O)[nH][nH+]1: N; 211.1
CCc1cc(S(C)(=O)=[OH+])[nH]n1: O; 191.1

CCc1cc(SC)[nH]n1

CCc1cc(SC)[nH][nH+]1: N; 222.7
CCc1cc([SH+]C)[nH]n1: S; 192.1

CCc1cc([N+](=O)[O-])[nH]n1

CCc1cc([N+](=O)[O-])[nH][nH+]1: N; 204.1

CCc1cc([N+](=O)[O-])n[nH]1

CCc1cc([N+](=O)[O-])[nH+][nH]1: N; 204.1

CN(C)c1cc(-c2ccccc2)n[nH]1

CN(C)c1cc(-c2ccccc2)[nH+][nH]1: N; 233.2
C[NH+](C)c1cc(-c2ccccc2)n[nH]1: N; 213.4